Conformers, calculated (gas phase, atoms numbered as in the SMILES, hydrogens last, ±0.1 kcal/mol):

**CC(C)(O)[C@]12CC[C@H]1CCC[C@H]2OCOC(F)(F)F**

| conformer | shape | relative energy (kcal/mol) |
| --- | --- | --- |
| 1 | C1-C2-O4-H26 166°; C1-C2-C5-C6 165°; C11-C12-O13-C14 -101°; C12-O13-C14-O15 69°; O13-C14-O15-C16 83° | 0.00 |
| 2 | C1-C2-O4-H26 59°; C1-C2-C5-C6 -54°; C11-C12-O13-C14 -98°; C12-O13-C14-O15 -78°; O13-C14-O15-C16 148° | 0.05 |
| 3 | C1-C2-O4-H26 60°; C1-C2-C5-C6 -55°; C11-C12-O13-C14 -132°; C12-O13-C14-O15 74°; O13-C14-O15-C16 -150° | 0.71 |
| 4 | C1-C2-O4-H26 176°; C1-C2-C5-C6 -179°; C11-C12-O13-C14 -107°; C12-O13-C14-O15 -75°; O13-C14-O15-C16 148° | 0.92 |
| 5 | C1-C2-O4-H26 -64°; C1-C2-C5-C6 46°; C11-C12-O13-C14 -53°; C12-O13-C14-O15 -64°; O13-C14-O15-C16 -99° | 1.24 |

**CC(C)(O)[C@]12CC[C@H]1CCC[C@@H]2OCOC(F)(F)F**

| conformer | shape | relative energy (kcal/mol) |
| --- | --- | --- |
| 1 | C1-C2-O4-H26 72°; C1-C2-C5-C6 -174°; C11-C12-O13-C14 86°; C12-O13-C14-O15 73°; O13-C14-O15-C16 88°; C2 on C5 axial; C6 on C5 axial; C7 on C8 axial; O13 on C12 equatorial; hydrogen bond O4-H···O13 1.99 Å | 0.00 |
| 2 | C1-C2-O4-H26 -170°; C1-C2-C5-C6 80°; C11-C12-O13-C14 90°; C12-O13-C14-O15 76°; O13-C14-O15-C16 -140°; C2 on C5 axial; C6 on C5 axial; C7 on C8 axial; O13 on C12 equatorial; hydrogen bond O4-H···O13 2.07 Å | 1.38 |
| 3 | C1-C2-O4-H26 -53°; C1-C2-C5-C6 -42°; C11-C12-O13-C14 69°; C12-O13-C14-O15 -88°; O13-C14-O15-C16 -72°; C2 on C5 axial; C6 on C5 axial; C7 on C8 axial; O13 on C12 equatorial; hydrogen bond O4-H···O13 2.13 Å | 1.41 |
| 4 | C1-C2-O4-H26 -56°; C1-C2-C5-C6 -41°; C11-C12-O13-C14 98°; C12-O13-C14-O15 -70°; O13-C14-O15-C16 -86°; C2 on C5 axial; C6 on C5 axial; C7 on C8 axial; O13 on C12 equatorial; hydrogen bond O4-H···O13 2.05 Å | 1.55 |
| 5 | C1-C2-O4-H26 67°; C1-C2-C5-C6 -174°; C11-C12-O13-C14 103°; C12-O13-C14-O15 -72°; O13-C14-O15-C16 140°; C2 on C5 axial; C6 on C5 axial; C7 on C8 axial; O13 on C12 equatorial; hydrogen bond O4-H···O13 1.98 Å | 1.74 |

**CC(C)(O)[C@]12CC[C@@H]1CCC[C@@H]2OCOC(F)(F)F**

| conformer | shape | relative energy (kcal/mol) |
| --- | --- | --- |
| 1 | C1-C2-O4-H26 67°; C1-C2-C5-C6 180°; C11-C12-O13-C14 84°; C12-O13-C14-O15 -77°; O13-C14-O15-C16 -79°; C2 on C5 axial; C6 on C5 equatorial; C7 on C8 equatorial; O13 on C12 equatorial; hydrogen bond O4-H···O13 2.01 Å | 0.00 |
| 2 | C1-C2-O4-H26 70°; C1-C2-C5-C6 179°; C11-C12-O13-C14 90°; C12-O13-C14-O15 75°; O13-C14-O15-C16 -142°; C2 on C5 axial; C6 on C5 equatorial; C7 on C8 equatorial; O13 on C12 equatorial; hydrogen bond O4-H···O13 2.02 Å | 0.81 |
| 3 | C1-C2-O4-H26 -50°; C1-C2-C5-C6 -177°; C11-C12-O13-C14 166°; C12-O13-C14-O15 -67°; O13-C14-O15-C16 -62°; C2 on C5 axial; C6 on C5 equatorial; C7 on C8 equatorial; O13 on C12 equatorial | 0.89 |
| 4 | C1-C2-O4-H26 70°; C1-C2-C5-C6 179°; C11-C12-O13-C14 102°; C12-O13-C14-O15 75°; O13-C14-O15-C16 -143°; C2 on C5 axial; C6 on C5 equatorial; C7 on C8 equatorial; O13 on C12 equatorial; hydrogen bond O4-H···O13 2.04 Å | 0.90 |
| 5 | C1-C2-O4-H26 178°; C1-C2-C5-C6 53°; C11-C12-O13-C14 113°; C12-O13-C14-O15 -71°; O13-C14-O15-C16 148°; C2 on C5 axial; C6 on C5 equatorial; C7 on C8 equatorial; O13 on C12 equatorial; hydrogen bond O4-H···O13 2.04 Å | 1.11 |

**CC(C)(O)Cc1ncnc(C(=O)N[C@H]2C[C@H]3COCS[C@@H]3O2)n1**

| conformer | shape | relative energy (kcal/mol) |
| --- | --- | --- |
| 1 | C1-C2-O4-H30 174°; C1-C2-C5-C6 177°; C2-C5-C6-N7 -143°; N9-C10-C11-O12 177°; C10-C11-N13-C14 173°; C15 on C16 equatorial; O22 on C21 equatorial; hydrogen bond O4-H···N23 2.07 Å | 0.00 |
| 2 | C1-C2-O4-H30 172°; C1-C2-C5-C6 176°; C2-C5-C6-N7 -139°; N9-C10-C11-O12 176°; C10-C11-N13-C14 171°; C15 on C16 equatorial; O22 on C21 equatorial; hydrogen bond O4-H···N23 2.07 Å | 0.06 |
| 3 | C1-C2-O4-H30 -172°; C1-C2-C5-C6 -177°; C2-C5-C6-N7 142°; N9-C10-C11-O12 -179°; C10-C11-N13-C14 173°; C15 on C16 equatorial; O22 on C21 equatorial; hydrogen bond O4-H···N23 2.05 Å | 0.08 |
| 4 | C1-C2-O4-H30 165°; C1-C2-C5-C6 174°; C2-C5-C6-N7 52°; N9-C10-C11-O12 171°; C10-C11-N13-C14 174°; C15 on C16 equatorial; O22 on C21 equatorial; hydrogen bond O4-H···N7 2.06 Å | 1.04 |
| 5 | C1-C2-O4-H30 76°; C1-C2-C5-C6 -53°; C2-C5-C6-N7 -52°; N9-C10-C11-O12 -180°; C10-C11-N13-C14 174°; C15 on C16 equatorial; O22 on C21 equatorial; hydrogen bond O4-H···N7 2.06 Å | 1.05 |

**CC(C)(O)Cc1ncnc(C(=O)N[C@H]2C[C@@H]3COCS[C@H]3O2)n1**

| conformer | shape | relative energy (kcal/mol) |
| --- | --- | --- |
| 1 | C1-C2-O4-H30 -165°; C1-C2-C5-C6 -175°; C2-C5-C6-N7 -51°; N9-C10-C11-O12 179°; C10-C11-N13-C14 172°; C15 on C16 equatorial; O22 on C21 equatorial; hydrogen bond O4-H···N7 2.05 Å | 0.00 |
| 2 | C1-C2-O4-H30 172°; C1-C2-C5-C6 -66°; C2-C5-C6-N7 88°; N9-C10-C11-O12 176°; C10-C11-N13-C14 174°; C15 on C16 equatorial; O22 on C21 equatorial | 1.62 |
| 3 | C1-C2-O4-H30 58°; C1-C2-C5-C6 69°; C2-C5-C6-N7 -80°; N9-C10-C11-O12 -4°; C10-C11-N13-C14 176°; C15 on C16 equatorial; O22 on C21 equatorial | 1.98 |
| 4 | C1-C2-O4-H30 -74°; C1-C2-C5-C6 54°; C2-C5-C6-N7 48°; N9-C10-C11-O12 2°; C10-C11-N13-C14 175°; hydrogen bond O4-H···N7 2.05 Å | 3.42 |
| 5 | C1-C2-O4-H30 -49°; C1-C2-C5-C6 -59°; C2-C5-C6-N7 -7°; N9-C10-C11-O12 -1°; C10-C11-N13-C14 174°; C15 on C16 equatorial; O22 on C21 equatorial | 3.65 |

**CC(C)(OC(=O)C#C[C@H]1CS[C@H]([C@H](N)NO)C1)[C@H](CF)S(C)(=O)=O**

| conformer | shape | relative energy (kcal/mol) |
| --- | --- | --- |
| 1 | C1-C2-O4-C5 66°; C2-O4-C5-O6 -5°; S11-C12-C13-N14 62°; C12-C13-N14-H36 64°; C12-C13-N15-O16 -179° | 0.00 |
| 2 | C1-C2-O4-C5 -63°; C2-O4-C5-O6 2°; S11-C12-C13-N14 178°; C12-C13-N14-H36 61°; C12-C13-N15-O16 71° | 1.28 |
| 3 | C1-C2-O4-C5 -56°; C2-O4-C5-O6 -2°; S11-C12-C13-N14 73°; C12-C13-N14-H36 -75°; C12-C13-N15-O16 91° | 2.36 |
| 4 | C1-C2-O4-C5 -61°; C2-O4-C5-O6 2°; S11-C12-C13-N14 65°; C12-C13-N14-H36 70°; C12-C13-N15-O16 -170° | 2.42 |
| 5 | C1-C2-O4-C5 177°; C2-O4-C5-O6 0°; S11-C12-C13-N14 -57°; C12-C13-N14-H36 158°; C12-C13-N15-O16 84°; hydrogen bond O16-H···N14 2.03 Å | 3.73 |